Calculated conformers (isolated molecules, atoms numbered as in the SMILES, hydrogens last, from a machine-learned potential, ±0.1 kcal/mol):

**C=C[C@@H]1C[C@@H](C(F)F)C[C@H](OCC)[C@H]1C(=O)O[C@@H]1CCCCS1**

conformer: shape | energy above the lowest (kcal/mol)
1: C1-C2-C3-C4 -113°; C4-C5-C6-F7 -178°; C9-C10-O11-C12 80°; C10-O11-C12-C13 179°; C10-C14-C15-O16 1°; C2 on C3 axial; C6 on C5 equatorial; O11 on C10 axial; C15 on C14 axial; O17 on C18 axial | 0.00
2: C1-C2-C3-C4 125°; C4-C5-C6-F7 -62°; C9-C10-O11-C12 159°; C10-O11-C12-C13 178°; C10-C14-C15-O16 -102° | 2.51
3: C1-C2-C3-C4 0°; C4-C5-C6-F7 -61°; C9-C10-O11-C12 83°; C10-O11-C12-C13 178°; C10-C14-C15-O16 57° | 3.19
4: C1-C2-C3-C4 -125°; C4-C5-C6-F7 -63°; C9-C10-O11-C12 84°; C10-O11-C12-C13 84°; C10-C14-C15-O16 53° | 4.16
5: C1-C2-C3-C4 1°; C4-C5-C6-F7 -174°; C9-C10-O11-C12 86°; C10-O11-C12-C13 178°; C10-C14-C15-O16 63° | 5.43

**C=C[C@@H]1C[C@@H](C(N)=O)N1**

1: C1-C2-C3-C4 -136°; C4-C5-C6-N7 96°; C5-C6-N7-H17 0° | 0.00
2: C1-C2-C3-C4 -17°; C4-C5-C6-N7 97°; C5-C6-N7-H17 -2° | 1.27
3: C1-C2-C3-C4 -126°; C4-C5-C6-N7 -86°; C5-C6-N7-H17 -178° | 1.82

**C=C[C@@H]1C[C@H](C(N)=O)N1**

1: C1-C2-C3-C4 -126°; C4-C5-C6-N7 -95°; C5-C6-N7-H17 2° | 0.00
2: C1-C2-C3-C4 106°; C4-C5-C6-N7 -94°; C5-C6-N7-H17 2° | 0.08

**C=C[C@@H]1C[C@@H]([C@@H](O)[C@@H]2C[C@@H]3[C@@H](B(O)O)SC[C@H]3N2)NCN1**

1: C1-C2-C3-C4 132°; C4-C5-C6-O7 173°; C5-C6-O7-H30 -32°; C5-C6-C8-C9 -64°; C10-C11-B12-O13 -85°; C2 on C3 equatorial; C6 on C5 axial; hydrogen bond O7-H···N19 2.04 Å | 0.00
2: C1-C2-C3-C4 -122°; C4-C5-C6-O7 68°; C5-C6-O7-H30 41°; C5-C6-C8-C9 -176°; C10-C11-B12-O13 92°; hydrogen bond O7-H···N19 2.14 Å | 1.92
3: C1-C2-C3-C4 133°; C4-C5-C6-O7 -180°; C5-C6-O7-H30 -36°; C5-C6-C8-C9 -160°; C10-C11-B12-O13 -166°; C2 on C3 equatorial; C6 on C5 axial; hydrogen bond O7-H···N19 2.09 Å | 3.34
4: C1-C2-C3-C4 -6°; C4-C5-C6-O7 74°; C5-C6-O7-H30 171°; C5-C6-C8-C9 70°; C10-C11-B12-O13 -167°; hydrogen bond N18-H···N19 2.19 Å | 8.03
5: C1-C2-C3-C4 137°; C4-C5-C6-O7 -59°; C5-C6-O7-H30 73°; C5-C6-C8-C9 -68°; C10-C11-B12-O13 15°; C2 on C3 axial; C6 on C5 equatorial | 10.46

**C=C[C@@H]1C[C@@H]([C@@H](O)[C@@H]2C[C@@H]3[C@@H](CS[C@H]3B(O)O)N2)NCN1**

1: C1-C2-C3-C4 -121°; C4-C5-C6-O7 75°; C5-C6-O7-H30 176°; C5-C6-C8-C9 69°; S13-C14-B15-O16 33°; C2 on C3 axial; C6 on C5 equatorial; hydrogen bond N18-H···N19 2.26 Å | 0.00
2: C1-C2-C3-C4 -107°; C4-C5-C6-O7 174°; C5-C6-O7-H30 -43°; C5-C6-C8-C9 -58°; S13-C14-B15-O16 90°; hydrogen bond O7-H···N19 2.12 Å | 2.63
3: C1-C2-C3-C4 -119°; C4-C5-C6-O7 -71°; C5-C6-O7-H30 64°; C5-C6-C8-C9 178°; S13-C14-B15-O16 102°; C2 on C3 axial; C6 on C5 equatorial; hydrogen bond N19-H···N18 2.25 Å | 3.03
4: C1-C2-C3-C4 -125°; C4-C5-C6-O7 67°; C5-C6-O7-H30 42°; C5-C6-C8-C9 -177°; S13-C14-B15-O16 -93°; hydrogen bond O7-H···N19 2.15 Å | 3.63
5: C1-C2-C3-C4 -107°; C4-C5-C6-O7 171°; C5-C6-O7-H30 -40°; C5-C6-C8-C9 -165°; S13-C14-B15-O16 174°; hydrogen bond O7-H···N19 2.05 Å | 3.89

**C=C[C@@H]1C[C@@H]([C@H](O)[C@@H]2C[C@H]3[C@H](CS[C@@H]3B(O)O)N2)NCN1**

1: C1-C2-C3-C4 -4°; C4-C5-C6-O7 52°; C5-C6-O7-H30 166°; C5-C6-C8-C9 -72°; S13-C14-B15-O16 17°; C2 on C3 equatorial; C6 on C5 axial | 0.00
2: C1-C2-C3-C4 -118°; C4-C5-C6-O7 -68°; C5-C6-O7-H30 -81°; C5-C6-C8-C9 177°; S13-C14-B15-O16 42°; C2 on C3 equatorial; C6 on C5 axial; hydrogen bond O7-H···N18 2.29 Å | 0.74
3: C1-C2-C3-C4 -112°; C4-C5-C6-O7 51°; C5-C6-O7-H30 167°; C5-C6-C8-C9 -74°; S13-C14-B15-O16 17°; C2 on C3 equatorial; C6 on C5 axial | 0.85
4: C1-C2-C3-C4 133°; C4-C5-C6-O7 -67°; C5-C6-O7-H30 50°; C5-C6-C8-C9 163°; S13-C14-B15-O16 154°; C2 on C3 equatorial; C6 on C5 axial; hydrogen bond O16-H···O7 2.20 Å | 1.21
5: C1-C2-C3-C4 -15°; C4-C5-C6-O7 171°; C5-C6-O7-H30 175°; C5-C6-C8-C9 169°; S13-C14-B15-O16 -22°; C2 on C3 axial; C6 on C5 equatorial; hydrogen bond O7-H···O17 2.26 Å; hydrogen bond N18-H···N19 2.19 Å | 5.68